# Computed bond lengths and angles of C[C@H](C[S@@](C)=O)OC(=O)Cc1ccc(Cl)cc1 (gas phase, atoms numbered as in the SMILES, hydrogens last)

bond: length (Å)
C1-C2: 1.512
C2-C3: 1.514
C3-S4: 1.816
S4-C5: 1.796
S4=O6: 1.485
C2-O7: 1.442
O7-C8: 1.347
C8=O9: 1.202
C8-C10: 1.510
C10-C11: 1.509
C11:C12: 1.392
C12:C13: 1.390
C13:C14: 1.387
C14-Cl15: 1.733
C14:C16: 1.388
C16:C17: 1.388
C17:C11: 1.394

angle: value (degrees)
C1-C2-C3: 113.0
C1-C2-O7: 110.3
C3-C2-O7: 105.3
C2-C3-S4: 109.2
C3-S4-C5: 95.6
C3-S4-O6: 105.8
C5-S4-O6: 106.8
C2-O7-C8: 116.3
O7-C8-O9: 124.1
O7-C8-C10: 110.3
O9-C8-C10: 125.6
C8-C10-C11: 110.2
C10-C11-C12: 121.1
C10-C11-C17: 119.9